## Bonds broken and formed, computed (gas phase, 298.15 K, bond dissociation enthalpies in kJ/mol, machine-learned potential, ±2 kJ/mol)

NCC(CC(F)(F)F)c1ccc(Cl)cc1 + O (water) → NCC(CO)c1ccc(Cl)cc1 + FC(F)F (fluoroform); broken C-C in NCC(CC(F)(F)F)c1ccc(Cl)cc1 419, O-H in O (water) 496; formed C-O in NCC(CO)c1ccc(Cl)cc1 401, C-H in FC(F)F (fluoroform) 446; ΔH 915 - 847 = 68 kJ/mol

COCOC(=O)C(N)C(C)=O + O (water) → COO (methyl hydroperoxide) + COC(=O)C(N)C(C)=O; broken O-C in COCOC(=O)C(N)C(C)=O 374, O-H in O (water) 496; formed O-O in COO (methyl hydroperoxide) 184, C-H in COC(=O)C(N)C(C)=O 418; ΔH 870 - 602 = 268 kJ/mol

NCCc1ccco1 + BrBr (bromine) → NCCBr + Brc1ccco1 (2-bromofuran); broken C-C in NCCc1ccco1 474, Br-Br in BrBr (bromine) 192; formed C-Br in NCCBr 302, C-Br in Brc1ccco1 (2-bromofuran) 360; ΔH 666 - 662 = 4 kJ/mol